Computed reaction enthalpies from bond strengths (gas phase, 298.15 K, bond dissociation enthalpies in kJ/mol, from a machine-learned potential, ±2 kJ/mol)

COC1CCCC(C)N1 + CCl (chloromethane) -> CCC1CCCC(OC)N1 + Cl (hydrogen chloride); broken C-H in COC1CCCC(C)N1 427, C-Cl in CCl (chloromethane) 350; formed C-C in CCC1CCCC(OC)N1 376, H-Cl in Cl (hydrogen chloride) 431; ΔH 777 - 807 = -30 kJ/mol